## Calculated electron affinities of radicals (isolated molecules, 298.15 K, ±0.5 kcal/mol)

radical: anion | electron affinity (kcal/mol)
[C]#CCCSCC1CC1: [C-]#CCCSCC1CC1 | 74.0
[O]C(=O)C1CC1B(O)O: O=C([O-])C1CC1B(O)O | 93.8
O=C(O)[C]1CC1B(O)O: O=C(O)[C-]1CC1B(O)O | 47.3
[O]B(O)C1CC1C(=O)O: O=C(O)C1CC1B([O-])O | 76.8
CCNC[S]: CCNC[S-] | 48.9